## Enthalpies of isomers of C8H10O3, calculated (isolated molecules, 298.15 K, machine-learned potential, ±0.2 kcal/mol)

isomer: enthalpy above the lowest of these (kcal/mol)
O=C[C@@H]1CC[C@@H]([C@@H]2CO2)C1=O: 0.0
O=C[C@@H]1CC[C@H]([C@H]2CO2)C1=O: 0.4
O=C[C@@H]1CC[C@H]([C@@H]2CO2)C1=O: 0.5
O=C[C@@H]1CC[C@@H]([C@H]2CO2)C1=O: 0.5